Dissociation curves (computed, gas phase, molecules kept rigid in the shapes that they have in contact, zero with the same shapes far apart, ±0.1 kcal/mol)

C=CC(=O)CS and methylamine (CN), S···N

distance (Å)	energy (kcal/mol)
2.91	-3.2
3.11	-4.7
3.31	-5.0
3.51	-4.8
3.71	-4.3
4.01	-3.5
4.31	-2.7
4.81	-1.8
5.31	-1.1
6.31	-0.5
7.31	-0.3
9.31	-0.1

hydrogen sulfide (S) and 2-pyridone (O=c1cccc[nH]1), S···H

distance (Å)	energy (kcal/mol)
2.15	-3.9
2.35	-6.2
2.55	-6.8
2.75	-6.5
2.95	-5.8
3.25	-4.6
3.55	-3.5
4.05	-2.2
4.55	-1.4
5.55	-0.6
6.55	-0.3
8.55	-0.1

O=C(O)CS and fluorobenzene (Fc1ccccc1), H···C

distance (Å)	energy (kcal/mol)
2.03	-2.5
2.23	-4.4
2.43	-4.9
2.63	-4.6
2.83	-4.1
3.13	-3.2
3.43	-2.5
3.93	-1.6
4.43	-1.0
5.43	-0.4
6.43	-0.2
8.43	-0.1